# Bond dissociation enthalpy by substituent (computed, isolated molecules, 298.15 K, from a machine-learned potential, ±1.8 kJ/mol)

substituent,molecule,product,bond dissociation enthalpy (kJ/mol)
4-fluorophenyl,C=CNC(=O)Nc1ccc(F)cc1,C=C[N]C(=O)Nc1ccc(F)cc1 + [H],368
carboxymethyl,C=CNC(=O)NCC(=O)O,C=C[N]C(=O)NCC(=O)O + [H],376
H,C=CNC(N)=O,C=C[N]C(N)=O + [H],377
propynyl,C=CNC(=O)NC#CC,C=C[N]C(=O)NC#CC + [H],391
methylsulfonyl,C=CNC(=O)NS(C)(=O)=O,C=C[N]C(=O)NS(C)(=O)=O + [H],396